Geometry (calculated, gas phase, Å, at the energy minimum):

20
C8H9NO2
C -2.3496 0.3968 -0.8646
O -3.3153 1.3329 -0.4939
H -0.1780 -0.7474 -1.9406
C -1.0046 1.0421 -1.0881
C 1.4590 0.6439 0.7089
N 2.0457 -1.0587 2.3038
H 1.4325 -2.9696 1.8625
C 0.8158 -1.6131 0.3152
H -2.6331 -0.1137 -1.7921
C 1.4321 -1.9437 1.5175
H 2.5492 0.9201 2.5363
H 0.8626 0.6895 -2.0183
C 0.8283 -0.2900 -0.1092
H -2.8675 2.1893 -0.5059
C 0.1636 0.1328 -1.3965
O -0.8812 2.2430 -0.9850
H 1.4865 1.6892 0.4339
H -2.2342 -0.3737 -0.0943
H 0.3401 -2.3817 -0.2790
C 2.0480 0.2120 1.8896

Structure: O=C(CO)Cc1ccncc1

24
C8H8N6O2
N -4.6562 0.6037 -2.3677
C 1.2245 2.4008 1.6424
C -0.5842 -1.2065 -1.2089
H 1.5334 -1.8296 0.2156
N 0.4421 -2.1199 -1.2754
N -1.6738 0.6405 -0.6278
C -3.6143 0.2863 -1.9799
N -1.7064 -1.2502 -1.8863
H 0.2895 2.0210 3.5542
C 0.3273 -4.0076 -2.9903
H 2.0001 2.4518 3.6478
H 1.5275 0.8434 3.0960
C 1.2589 1.8975 3.0746
H 2.1985 2.2803 1.1732
O 0.9142 -2.5476 -0.0135
C 0.3536 -3.1247 -2.1750
N -0.5248 -0.0701 -0.4461
N 0.2533 1.6839 0.8280
C -2.3238 -0.1011 -1.4986
C 0.5589 0.5056 0.2898
O 1.6371 -0.0549 0.3627
H 0.2886 -4.7874 -3.7082
H 0.9580 3.4543 1.6016
H -0.6820 2.0305 0.6917

Structure: C#CN(O)c1nc(C#N)nn1C(=O)NCC

12
C2H7BOSi
C 0.1464 0.7598 -0.6501
H 1.4123 -2.4202 -1.0970
B -0.2308 -0.6947 -0.9575
Si -0.4211 1.1514 1.1168
H -1.8240 0.7414 1.3091
H -0.3744 1.4821 -1.2789
C 0.6832 -1.8804 -0.4602
O 0.5560 -2.2131 0.7099
H -0.3225 2.6115 1.3041
H 0.4368 0.4724 2.0987
H -1.2803 -0.9765 -1.4470
H 1.2182 0.9663 -0.6479

Structure: O=CBC[SiH3]